# Geometry and vibrations (calculated, isolated molecules, Å, at the energy minimum)

## O=C(F)[C@@H]1CCS[C@](Nc2cncc(Br)c2)(S(=O)(=O)CS)S1, C11H12BrFN2O3S4

Frequencies (harmonic, cm-1): 20, 29, 38, 46, 70, 82, 89, 106, 126, 152, 164, 174, 189, 200, 218, 231, 239, 246, 270, 288, 303, 317, 328, 336, 350, 371, 386, 442, 450, 480, 506, 513, 528, 562, 569, 595, 613, 671, 684, 698, 708, 723, 736, 773, 805, 843, 848, 860, 877, 901, 913, 938, 942, 950, 992, 1025, 1029, 1107, 1123, 1140, 1159, 1165, 1189, 1198, 1204, 1213, 1245, 1252, 1283, 1302, 1326, 1346, 1349, 1375, 1393, 1408, 1444, 1470, 1476, 1477, 1541, 1613, 1626, 1880, 2704, 3039, 3057, 3072, 3076, 3108, 3135, 3151, 3164, 3201, 3247, 3534
Zero-point energy: 606 kJ/mol
Entropy at 298.15 K (vibrations below 60 cm^-1 counted as 60): 659.4 J/(mol K)
Rotational constants (GHz): 0.253, 0.119, 0.095

34
C11H12BrFN2O3S4
C 2.37 -1.72 -2.17
H 1.88 -2.65 -2.44
C 2.36 0.40 -1.05
N 3.59 -1.53 -2.65
C -1.43 0.37 3.47
H 0.56 0.97 3.40
H 0.44 2.57 1.61
C -0.38 -0.42 0.01
H -2.42 1.57 1.13
C -0.24 0.83 2.66
C -1.49 2.05 0.82
O -2.41 0.99 3.69
S -0.82 1.21 -0.64
C 1.70 -0.79 -1.37
H -3.29 -0.14 -1.13
Br 4.58 2.15 -1.16
H 5.22 -0.26 -2.75
C 4.23 -0.40 -2.36
C -0.51 2.16 1.97
H -3.83 -1.81 -0.88
H -0.92 2.84 2.71
S -2.39 -1.71 -2.75
C -2.98 -1.18 -1.15
O -2.57 -0.89 1.38
H -1.73 3.04 0.44
S 0.52 -0.45 1.61
N 0.40 -1.11 -0.97
F -1.21 -0.82 4.04
O -1.47 -2.81 0.25
S -1.89 -1.45 0.25
H 1.91 1.16 -0.44
C 3.64 0.57 -1.56
H -1.59 -0.66 -2.96
H 0.20 -2.11 -0.98

## O=C(F)c1cnc(C/C=C\c2cccnc2)c(Br)c1, C14H10BrFN2O

Frequencies (harmonic, cm-1): 17, 26, 42, 53, 65, 85, 130, 143, 149, 196, 232, 252, 280, 329, 376, 396, 411, 430, 446, 488, 515, 524, 556, 627, 640, 670, 694, 726, 733, 748, 765, 807, 817, 842, 898, 942, 949, 956, 967, 975, 999, 1005, 1034, 1043, 1062, 1065, 1094, 1134, 1173, 1199, 1227, 1236, 1254, 1264, 1281, 1290, 1322, 1329, 1364, 1414, 1424, 1453, 1473, 1488, 1514, 1589, 1613, 1633, 1636, 1694, 1870, 3064, 3127, 3148, 3157, 3168, 3178, 3187, 3207, 3208, 3214
Zero-point energy: 555 kJ/mol
Entropy at 298.15 K (vibrations below 60 cm^-1 counted as 60): 553.2 J/(mol K)
Rotational constants (GHz): 0.807, 0.149, 0.134

29
C14H10BrFN2O
C 1.21 2.05 -0.08
C -1.06 -1.15 0.93
C 3.26 0.27 -2.71
N -2.90 0.15 0.15
H 1.34 1.26 -2.73
H -0.01 -0.01 -1.32
C -1.60 -0.16 0.10
H -1.43 1.02 -1.63
C 2.20 0.97 -2.14
C -0.10 1.78 -0.13
C 2.28 1.33 -0.79
C -3.22 -1.50 1.85
F -5.38 -1.81 2.70
C 3.45 0.98 -0.11
H -0.77 2.40 0.45
C -3.69 -0.50 1.00
N 4.47 0.31 -0.64
O -3.79 -3.07 3.55
C -0.75 0.64 -0.86
H 3.56 1.26 0.94
H -4.73 -0.21 1.01
H 5.19 -0.58 -2.35
C -1.87 -1.83 1.81
H 1.53 2.86 0.55
C 4.36 -0.04 -1.93
C -4.10 -2.22 2.79
H 3.23 -0.01 -3.75
H -1.48 -2.61 2.46
Br 0.78 -1.58 0.87

## O=C(N(O)c1n[nH]c(NO)n1)N(B(O)O)c1nncs1, C5H7BN8O5S

Frequencies (harmonic, cm-1): 19, 20, 35, 68, 71, 87, 96, 107, 136, 170, 198, 223, 245, 288, 310, 337, 348, 375, 402, 412, 416, 451, 483, 493, 518, 532, 550, 573, 598, 632, 658, 668, 682, 722, 738, 765, 772, 782, 818, 856, 886, 913, 954, 990, 1026, 1046, 1080, 1088, 1104, 1113, 1167, 1195, 1253, 1289, 1317, 1384, 1395, 1409, 1429, 1432, 1452, 1488, 1503, 1513, 1579, 1596, 1641, 1678, 3238, 3532, 3596, 3653, 3689, 3818, 3874
Zero-point energy: 466 kJ/mol
Entropy at 298.15 K (vibrations below 60 cm^-1 counted as 60): 579.3 J/(mol K)
Rotational constants (GHz): 0.507, 0.261, 0.201

27
C5H7BN8O5S
O -0.90 4.23 2.08
C 1.58 -1.30 -0.84
C 1.00 0.91 0.16
H 2.16 -3.62 -0.77
N -0.97 -0.27 -1.64
N -0.53 3.91 0.74
H 3.44 -0.28 -1.27
B 0.34 -3.35 -0.27
H -1.81 4.52 1.98
H -0.75 1.77 2.48
N 1.75 0.02 -0.59
C -0.84 -1.18 -0.72
C -2.93 -0.11 -0.63
S -2.23 -1.37 0.30
O -0.85 -3.86 0.14
N 0.42 0.54 1.28
O 1.43 -4.13 -0.37
O 2.54 -1.94 -1.28
N 0.81 2.19 -0.24
O 2.99 0.53 -0.97
H -0.79 -4.81 0.29
H -3.94 0.23 -0.46
H 0.15 4.59 0.43
N -2.18 0.36 -1.58
C 0.03 2.64 0.71
N -0.25 1.69 1.61
N 0.35 -1.91 -0.56

## O=C(N1C[C@@](F)(CO)CC[C@@H]1Nc1ncc[nH]1)n1cccc1, C14H18FN5O2

Frequencies (harmonic, cm-1): 33, 42, 46, 57, 74, 112, 113, 137, 149, 174, 186, 208, 239, 251, 284, 313, 341, 379, 386, 426, 439, 450, 476, 521, 530, 563, 581, 598, 616, 621, 647, 659, 704, 713, 738, 741, 767, 771, 779, 797, 829, 864, 869, 882, 884, 892, 905, 908, 929, 941, 990, 994, 1001, 1031, 1051, 1065, 1091, 1096, 1102, 1108, 1117, 1135, 1143, 1150, 1179, 1192, 1211, 1234, 1263, 1275, 1295, 1304, 1308, 1323, 1341, 1361, 1366, 1381, 1394, 1398, 1405, 1422, 1433, 1436, 1447, 1468, 1479, 1488, 1492, 1513, 1517, 1533, 1551, 1576, 1616, 1728, 3033, 3044, 3052, 3087, 3093, 3095, 3110, 3114, 3172, 3245, 3261, 3265, 3272, 3288, 3290, 3534, 3605, 3772
Zero-point energy: 861 kJ/mol
Entropy at 298.15 K (vibrations below 60 cm^-1 counted as 60): 586.6 J/(mol K)
Rotational constants (GHz): 0.403, 0.228, 0.158

40
C14H18FN5O2
H 0.18 2.99 0.14
H 0.62 0.61 -0.02
H 1.46 4.86 1.36
C 0.11 2.01 2.01
N -0.79 -0.91 -0.02
H -1.11 -3.70 -1.89
C 1.07 3.55 3.13
C 0.12 -0.02 0.72
C -1.44 2.77 -2.05
H -0.50 0.12 -3.80
H -1.09 -2.23 1.56
N -1.11 0.59 -1.81
H -1.73 3.79 -1.85
H 2.00 -0.22 1.71
C -1.12 -0.74 -1.33
C -0.81 0.89 -3.12
H 0.75 -1.23 2.39
O -0.52 -4.35 -1.50
H 1.45 -4.33 -1.01
H 0.87 -2.86 -1.79
C 0.61 -3.64 -1.07
C 0.45 -2.99 0.30
C -1.52 1.74 -1.16
C 1.17 -0.87 1.45
C -0.87 -2.27 0.49
H 1.47 4.06 3.99
O -1.43 -1.65 -2.08
C 1.08 3.97 1.83
H -1.69 -2.79 0.00
H -0.86 0.37 2.48
C -0.99 2.24 -3.30
C 1.62 -2.05 0.60
F 0.46 -4.02 1.25
H 2.05 -1.68 -0.34
N 0.47 2.31 3.23
N 0.45 2.97 1.11
H -0.82 2.78 -4.21
N -0.60 0.86 1.63
H -1.85 1.69 -0.14
H 2.40 -2.62 1.10

## O=C(N1C[C@@](F)(CO)CC[C@H]1Nc1ncc[nH]1)n1cccc1, C14H18FN5O2

Frequencies (harmonic, cm-1): 19, 42, 68, 69, 85, 92, 110, 125, 150, 159, 182, 202, 217, 253, 289, 304, 320, 358, 367, 374, 406, 421, 466, 482, 528, 552, 587, 613, 617, 623, 634, 675, 705, 720, 733, 755, 758, 769, 782, 788, 805, 861, 864, 879, 882, 896, 903, 918, 933, 937, 967, 978, 1003, 1011, 1055, 1069, 1088, 1097, 1104, 1108, 1116, 1134, 1139, 1174, 1185, 1194, 1212, 1234, 1257, 1276, 1294, 1301, 1319, 1327, 1344, 1363, 1380, 1390, 1397, 1405, 1411, 1423, 1432, 1440, 1446, 1478, 1481, 1494, 1498, 1503, 1518, 1550, 1565, 1583, 1634, 1715, 3027, 3035, 3045, 3063, 3097, 3104, 3109, 3116, 3177, 3251, 3262, 3264, 3289, 3290, 3293, 3479, 3593, 3834
Zero-point energy: 859 kJ/mol
Entropy at 298.15 K (vibrations below 60 cm^-1 counted as 60): 591.6 J/(mol K)
Rotational constants (GHz): 0.380, 0.224, 0.157

40
C14H18FN5O2
C 2.64 0.14 -0.81
C -1.47 -0.53 -0.27
H -4.06 0.03 0.16
C -2.03 0.92 -2.24
C 2.20 2.57 -1.30
H -1.66 -3.17 4.24
C -4.21 1.22 -1.72
N -0.58 -2.09 2.72
H 2.50 2.88 -0.30
F 1.22 0.85 -2.55
N 1.34 -1.83 3.80
C -3.19 1.49 -2.68
N -2.31 0.30 -1.03
N 1.20 -0.88 1.62
H -1.26 -2.00 1.97
H -3.30 2.04 -3.60
C 2.01 -1.24 -0.66
C 0.80 -1.21 0.27
O 1.27 3.52 -1.75
C -3.65 0.47 -0.73
H 2.19 -0.78 1.75
C 0.68 -1.60 2.70
H -1.06 0.85 -2.68
C 1.62 1.17 -1.24
H -0.37 1.81 -0.72
H 3.09 2.54 -1.94
H 1.03 3.30 -2.66
H 0.67 1.43 0.65
H 0.71 -2.83 5.59
H -5.24 1.53 -1.76
H 0.29 -2.18 0.24
O -1.95 -1.49 0.32
C 0.44 -2.51 4.61
H 3.08 0.48 0.14
H 3.45 0.12 -1.54
C -0.74 -2.69 3.96
N -0.15 -0.23 -0.28
H 2.74 -1.95 -0.28
C 0.38 1.12 -0.36
H 1.68 -1.59 -1.64

## O=C(N1CC[C@@H]1S[C@@H](c1ncn[nH]1)[N+](=O)[O-])N1C[C@@H]1Cl, C9H11ClN6O3S

Frequencies (harmonic, cm-1): 17, 27, 29, 42, 56, 67, 80, 87, 110, 122, 141, 164, 192, 225, 237, 277, 318, 329, 340, 376, 394, 450, 473, 569, 573, 602, 680, 684, 693, 698, 728, 760, 789, 798, 852, 879, 880, 903, 909, 933, 947, 958, 981, 991, 1022, 1058, 1074, 1093, 1124, 1134, 1136, 1164, 1177, 1198, 1206, 1217, 1222, 1263, 1278, 1284, 1295, 1301, 1310, 1327, 1344, 1366, 1386, 1431, 1451, 1493, 1503, 1505, 1528, 1580, 1622, 1733, 3068, 3074, 3102, 3109, 3122, 3139, 3166, 3180, 3244, 3279, 3661
Zero-point energy: 588 kJ/mol
Entropy at 298.15 K (vibrations below 60 cm^-1 counted as 60): 604.7 J/(mol K)
Rotational constants (GHz): 0.564, 0.143, 0.134

31
C9H11ClN6O3S
C -0.57 0.88 -1.70
H -1.59 -0.23 -4.10
O 0.59 0.79 -3.71
N -3.47 0.60 -3.89
C 0.92 1.22 0.59
O 0.33 -1.60 -0.19
C 1.15 1.96 1.93
Cl 1.90 -2.81 4.30
O 1.22 2.34 -2.33
N 0.50 -2.16 2.06
H 1.87 0.28 3.24
C 1.73 -2.69 2.56
H 2.66 -2.38 2.10
C 1.01 0.60 2.66
H 0.11 0.48 3.25
C 0.80 -3.56 1.81
N -2.20 0.32 -3.52
C -1.89 0.97 -2.39
H 1.71 1.30 -0.15
H 0.18 -4.25 2.36
S -0.65 1.75 -0.14
C 0.58 -1.27 0.96
H 2.14 2.42 2.01
H -4.85 1.83 -2.92
N 0.93 -0.03 1.34
N -2.93 1.68 -1.98
N 0.51 1.41 -2.66
H 1.07 -3.83 0.80
H 0.39 2.70 2.18
H -0.27 -0.15 -1.54
C -3.86 1.42 -2.93